# Computed tautomers (gas phase, 298.15 K, machine-learned potential, ±0.02 eV)

| tautomer A | tautomer B | ΔH (A to B) (eV) | ΔG (A to B) (eV) |
| --- | --- | --- | --- |
| COC1=NC(=CC#N)C=CN1 | COc1nccc(CC#N)n1 | -0.376 | -0.365 |
| COC1=NC=CC(=CC#N)N1 | COc1nccc(CC#N)n1 | -0.273 | -0.273 |